## Calculated bond dissociation enthalpy by substituent (gas phase, 298.15 K, ±2 kJ/mol)

| substituent | molecule | product | bond dissociation enthalpy (kJ/mol) |
| --- | --- | --- | --- |
| carbamoyl | C=C(C)CC(O)C(N)=O | [CH2]C(=C)C + NC(=O)[CH]O | 266.7 |
| trimethylsilyl | C=C(C)CC(O)[Si](C)(C)C | [CH2]C(=C)C + C[Si](C)(C)[CH]O | 289.5 |
| hydroxymethyl | C=C(C)CC(O)CO | [CH2]C(=C)C + O[CH]CO | 310.7 |
| H | C=C(C)CCO | [CH2]C(=C)C + [CH2]O | 311.4 |
| methyl | C=C(C)CC(C)O | [CH2]C(=C)C + C[CH]O | 312.2 |
| chloro | C=C(C)CC(O)Cl | [CH2]C(=C)C + O[CH]Cl | 314.9 |

| substituent | molecule | product | bond dissociation enthalpy (kJ/mol) |
| --- | --- | --- | --- |
| 4-pyridyl | C1=C(c2ccncc2)C(c2ccco2)CC1 | [CH]1C=C(c2ccncc2)C(c2ccco2)C1 + [H] | 336.2 |
| phenyl | C1=C(c2ccccc2)C(c2ccco2)CC1 | [CH]1C=C(c2ccccc2)C(c2ccco2)C1 + [H] | 336.5 |
| dihydroxyboryl | OB(O)C1=CCCC1c1ccco1 | OB(O)C1=C[CH]CC1c1ccco1 + [H] | 342.3 |
| cyano | N#CC1=CCCC1c1ccco1 | N#CC1=C[CH]CC1c1ccco1 + [H] | 342.3 |
| trifluoromethyl | FC(F)(F)C1=CCCC1c1ccco1 | FC(F)(F)C1=C[CH]CC1c1ccco1 + [H] | 354.5 |
| H | C1=CC(c2ccco2)CC1 | [CH]1C=CC(c2ccco2)C1 + [H] | 355.3 |
| methyl | CC1=CCCC1c1ccco1 | CC1=C[CH]CC1c1ccco1 + [H] | 355.5 |
| carboxymethyl | O=C(O)CC1=CCCC1c1ccco1 | O=C(O)CC1=C[CH]CC1c1ccco1 + [H] | 356.2 |